Computed enthalpies of homolysis (gas phase, 298.15 K, from a machine-learned potential, ±2 kJ/mol):

**C=CCCC(C)OC(=O)CC(=C)C**

bond: radicals formed, enthalpy of homolysis (kJ/mol)
- C-C: allyl radical ([CH2]C=C) + [CH2]C(C)OC(=O)CC(=C)C, 317.4
- C-C: C=CCCC(C)O[C]=O + [CH2]C(=C)C, 329.0
- C-H: C=C[CH]CC(C)OC(=O)CC(=C)C + hydrogen atom ([H]), 356.6
- C-H: C=CCCC(C)OC(=O)[CH]C(=C)C + hydrogen atom ([H]), 357.6
- C-H: [CH2]C(=C)CC(=O)OC(C)CCC=C + hydrogen atom ([H]), 366.1
- C-C: [CH2]CC=C + C=C(C)CC(=O)O[CH]C, 373.9
- C-C: C=CCC[CH]OC(=O)CC(=C)C + methyl radical ([CH3]), 376.6
- C-O: C=CCC[CH]C + C=C(C)CC([O])=O, 379.6
- C-C: [CH2]C(=O)OC(C)CCC=C + C=[C]C, 393.4
- C-H: C=CCC[C](C)OC(=O)CC(=C)C + hydrogen atom ([H]), 413.9
- C-O: C=CCCC(C)[O] + C=C(C)C[C]=O, 418.5
- C-H: C=CC[CH]C(C)OC(=O)CC(=C)C + hydrogen atom ([H]), 420.5
- C-C: C=[C]CC(=O)OC(C)CCC=C + methyl radical ([CH3]), 421.5
- C-C: vinyl radical ([CH]=C) + [CH2]CC(C)OC(=O)CC(=C)C, 422.1
- C-H: [CH2]C(CCC=C)OC(=O)CC(=C)C + hydrogen atom ([H]), 431.0
- C-H: C=[C]CCC(C)OC(=O)CC(=C)C + hydrogen atom ([H]), 448.3
- C-H: [CH]=CCCC(C)OC(=O)CC(=C)C + hydrogen atom ([H]), 465.0
- C-H: [CH]=C(C)CC(=O)OC(C)CCC=C + hydrogen atom ([H]), 468.2

**FC(F)(F)c1ccnc(S)c1**

- C-S: FC(F)(F)c1c[c]ncc1 + sulfanyl radical ([SH]), 357.1
- S-H: FC(F)(F)c1ccnc([S])c1 + hydrogen atom ([H]), 364.5
- C-C: F[C](F)F + Sc1c[c]ccn1, 452.7
- C-H: FC(F)(F)c1c[c]nc(S)c1 + hydrogen atom ([H]), 454.2
- C-H: FC(F)(F)c1[c]c(S)ncc1 + hydrogen atom ([H]), 481.3
- C-H: FC(F)(F)c1[c]cnc(S)c1 + hydrogen atom ([H]), 483.7
- C-F: fluorine atom ([F]) + F[C](F)c1ccnc(S)c1, 494.3

**C=CC(C#N)OC(=O)Cc1ccc(OC)cc1**

- C-O: C=CC(C#N)OC(=O)Cc1ccc([O])cc1 + methyl radical ([CH3]), 273.7
- C-O: C=C[CH]C#N + COc1ccc(CC([O])=O)cc1, 274.1
- C-H: C=C[C](C#N)OC(=O)Cc1ccc(OC)cc1 + hydrogen atom ([H]), 337.5
- C-C: C=CC(C#N)O[C]=O + [CH2]c1ccc(OC)cc1, 345.4
- C-H: C=CC(C#N)OC(=O)[CH]c1ccc(OC)cc1 + hydrogen atom ([H]), 346.0
- C-C: vinyl radical ([CH]=C) + COc1ccc(CC(=O)O[CH]C#N)cc1, 382.2
- C-H: [CH2]Oc1ccc(CC(=O)OC(C#N)C=C)cc1 + hydrogen atom ([H]), 409.3
- C-C: C=C[CH]OC(=O)Cc1ccc(OC)cc1 + [C]#N, 415.7
- C-C: [CH2]C(=O)OC(C#N)C=C + COc1cc[c]cc1, 418.5
- C-O: C=CC([O])C#N + COc1ccc(C[C]=O)cc1, 422.6
- C-O: C=CC(C#N)OC(=O)Cc1cc[c]cc1 + methoxy radical (C[O]), 427.9
- C-H: C=[C]C(C#N)OC(=O)Cc1ccc(OC)cc1 + hydrogen atom ([H]), 463.7
- C-H: [CH]=CC(C#N)OC(=O)Cc1ccc(OC)cc1 + hydrogen atom ([H]), 471.5
- C-H: C=CC(C#N)OC(=O)Cc1c[c]c(OC)cc1 + hydrogen atom ([H]), 471.8
- C-H: C=CC(C#N)OC(=O)Cc1[c]cc(OC)cc1 + hydrogen atom ([H]), 472.8

**NCc1cnc(Br)nc1**

- C-N: amino radical ([NH2]) + [CH2]c1cnc(Br)nc1, 309.2
- C-Br: NCc1cn[c]nc1 + bromine atom ([Br]), 326.2
- C-H: N[CH]c1cnc(Br)nc1 + hydrogen atom ([H]), 334.9
- C-C: [CH2]N + Brc1nc[c]cn1, 410.6
- N-H: [NH]Cc1cnc(Br)nc1 + hydrogen atom ([H]), 420.9
- C-H: NCc1[c]nc(Br)nc1 + hydrogen atom ([H]), 447.5